Tautomers (calculated, gas phase, 298.15 K, from a machine-learned potential, ±1.4 kJ/mol)

tautomer A,tautomer B,ΔH (A to B) (kJ/mol),ΔG (A to B) (kJ/mol)
CNc1cnc[nH]1,CNc1c[nH]cn1,-13.6,-13.3